(BaO)18 clusters by shape (from a machine-learned potential, ±0.017 eV), computed

| shape | neighbours per atom | length × width × height (Å) | energy above the lowest of the shapes tried (eV) |
| --- | --- | --- | --- |
| block of 2 × 3 × 6 atoms | 4.0 | 13.2 × 5.4 × 2.9 | 0.00 |
| hollow cage | 3.0 | 10.8 × 7.4 × 6.7 | 4.00 |
| block of 3 × 3 × 4 atoms | 4.2 | 8.1 × 5.6 × 5.6 | 0.14 |
| stack of 6 rings of 6 atoms | 3.7 | 13.1 × 5.3 × 4.6 | 0.85 |
| stack of 3 rings of 12 atoms | 3.3 | 10.3 × 10.2 × 5.0 | 6.57 |

Lowest (Å):
36
Ba18O18
Ba      0.148      0.326      0.684
O       0.351      0.278      3.181
Ba      0.095      0.172      5.840
O       0.372      0.279      8.434
Ba      0.037      0.185     11.081
O       0.429      0.377     13.526
O       0.301      2.852      0.658
Ba      0.028      2.850      3.262
O       0.229      2.848      5.854
Ba     -0.022      2.848      8.462
O       0.145      2.849     11.142
Ba     -0.004      2.851     13.759
Ba      0.128      5.378      0.687
O       0.332      5.426      3.183
Ba      0.075      5.524      5.840
O       0.354      5.421      8.433
Ba      0.016      5.513     11.077
O       0.410      5.328     13.523
O       2.439      0.385      0.777
Ba      2.835      0.199      3.222
O       2.498      0.285      5.869
Ba      2.777      0.184      8.463
O       2.519      0.284     11.122
Ba      2.721      0.335     13.620
Ba      2.852      2.862      0.542
O       2.705      2.860      3.160
Ba      2.871      2.858      5.841
O       2.622      2.857      8.449
Ba      2.820      2.859     11.042
O       2.548      2.861     13.645
O       2.420      5.336      0.778
Ba      2.815      5.523      3.223
O       2.480      5.428      5.869
Ba      2.758      5.532      8.462
O       2.500      5.433     11.120
Ba      2.701      5.388     13.617

---

(KI)8 clusters by shape (±0.4 kcal/mol)

| shape | neighbours per atom | length × width × height (Å) | energy above the lowest (kcal/mol) |
| --- | --- | --- | --- |
| stack of 2 rings of 8 atoms | 3.0 | 8.2 × 8.2 × 3.6 | 18.9 |
| hollow cage | 3.0 | 9.2 × 5.9 × 5.8 | 15.5 |
| block of 2 × 2 × 4 atoms | 3.5 | 10.2 × 3.7 × 3.6 | 0.0 |

Lowest (Å):
atom,x,y,z
I,2.331,-2.057,0.798
I,4.864,0.410,4.289
K,-1.023,3.050,-3.504
I,1.404,-2.927,5.597
K,2.846,1.239,1.698
I,-3.720,3.349,-1.564
K,-0.385,-1.862,2.924
I,0.055,1.465,3.724
I,-2.461,-1.077,0.346
K,4.059,-2.749,3.588
K,-4.115,0.125,-2.314
I,1.111,2.311,-1.023
K,-1.725,2.248,0.940
K,0.308,-0.977,-1.717
I,-1.544,-0.111,-4.421
K,2.085,0.293,6.126